## Proton affinities, calculated (gas phase, 298.15 K, from a machine-learned potential, ±2 kJ/mol)

### C#Cc1ccc(OC(C)=O)[nH]1

ion formed,atom,proton affinity (kJ/mol)
C#Cc1ccc(OC(C)=[OH+])[nH]1,O,814.5

### C#Cc1ccc(OC)[nH]1

ion formed,atom,proton affinity (kJ/mol)
C#Cc1ccc([OH+]C)[nH]1,O,751.1

### C#Cc1ccc(S)[nH]1

ion formed,atom,proton affinity (kJ/mol)
C#Cc1ccc([SH2+])[nH]1,S,768.6

### C=C(C)c1ccc(N)[nH]1

ion formed,atom,proton affinity (kJ/mol)
C=C(C)c1ccc([NH3+])[nH]1,N,867.8